# Geometry and vibrations of CN(/C=C/OC(F)(F)F)CCC#N, C7H9F3N2O (calculated, gas phase, Å, at the energy minimum)

Frequencies (harmonic, cm-1): 17, 28, 60, 64, 89, 126, 176, 217, 263, 292, 306, 328, 365, 413, 442, 465, 485, 535, 577, 627, 659, 686, 778, 813, 850, 901, 938, 952, 1013, 1057, 1112, 1147, 1155, 1208, 1218, 1247, 1255, 1271, 1304, 1340, 1356, 1376, 1400, 1422, 1467, 1472, 1491, 1494, 1528, 1721, 2298, 3006, 3057, 3060, 3086, 3107, 3116, 3142, 3180, 3238
Zero-point energy: 102.6 kcal/mol
Entropy at 298.15 K (vibrations below 60 cm^-1 counted as 60): 486.5 J/(mol K)
Rotational constants (GHz): 1.978, 0.292, 0.289

22
C7H9F3N2O
C -1.6948 0.4717 -0.3924
N -0.2859 0.7871 -0.5103
C 0.5527 0.2745 0.4552
C 0.1795 -0.4368 1.5240
O 1.1788 -0.8586 2.4112
C 1.1044 -0.3221 3.6418
F 2.0577 -0.8598 4.3800
F 1.2730 1.0009 3.6342
F -0.0713 -0.5600 4.2303
C 0.2722 0.9059 -1.8375
C 0.4713 -0.4221 -2.5897
C -0.7894 -1.0293 -3.0122
N -1.8013 -1.4772 -3.3467
H -1.8953 -0.6032 -0.4445
H -2.0619 0.8467 0.5625
H -2.2397 0.9619 -1.1948
H 1.6035 0.5053 0.3311
H -0.8208 -0.7553 1.7666
H -0.3662 1.5662 -2.4231
H 1.2490 1.3816 -1.7491
H 1.0762 -0.2487 -3.4799
H 1.0081 -1.1287 -1.9564